Bond dissociation enthalpies, computed (isolated molecules, 298.15 K, ±0.5 kcal/mol)

**O=C(NCBr)OCCl**

bond	radicals formed	bond dissociation enthalpy (kcal/mol)
N-H	O=C([N]CBr)OCCl + [H]	110.9
C-N	O=[C]OCCl + [NH]CBr	101.6
C-H	O=C(NCBr)O[CH]Cl + [H]	97.8
C-H	O=C(N[CH]Br)OCCl + [H]	97.4
C-O	O=[C]NCBr + [O]CCl	96.5
C-N	[NH]C(=O)OCCl + [CH2]Br	96.0
C-O	[O]C(=O)NCBr + [CH2]Cl	86.8
C-Cl	[CH2]OC(=O)NCBr + [Cl]	81.5
C-Br	[CH2]NC(=O)OCCl + [Br]	65.0

**O=C(NCBr)OCF**

bond	radicals formed	bond dissociation enthalpy (kcal/mol)
C-F	[CH2]OC(=O)NCBr + [F]	115.6
N-H	O=C([N]CBr)OCF + [H]	110.7
C-N	O=[C]OCF + [NH]CBr	102.4
C-H	O=C(NCBr)O[CH]F + [H]	102.3
C-N	[NH]C(=O)OCF + [CH2]Br	97.4
C-H	O=C(N[CH]Br)OCF + [H]	96.8
C-O	O=[C]NCBr + [O]CF	96.2
C-O	[O]C(=O)NCBr + [CH2]F	96.0
C-Br	[CH2]NC(=O)OCF + [Br]	64.9

**O=C(NCBr)OCO**

bond	radicals formed	bond dissociation enthalpy (kcal/mol)
N-H	O=C([N]CBr)OCO + [H]	110.4
O-H	[O]COC(=O)NCBr + [H]	107.6
C-N	O=[C]OCO + [NH]CBr	103.4
C-O	[CH2]OC(=O)NCBr + [OH]	101.5
C-O	O=[C]NCBr + [O]CO	100.8
C-H	O=C(NCBr)O[CH]O + [H]	98.6
C-N	[NH]C(=O)OCO + [CH2]Br	97.4
C-H	O=C(N[CH]Br)OCO + [H]	96.7
C-O	[O]C(=O)NCBr + [CH2]O	95.3
C-Br	[CH2]NC(=O)OCO + [Br]	65.0